Isomers, calculated (isolated molecules, 298.15 K)

**C13H20N4O2 (±0.3 kcal/mol)**

isomer,ΔH relative to the lowest isomer listed (kcal/mol)
O=C(Nc1ccn[nH]1)[C@@]12CCOCC[C@@H]1CCCN2,0.0
O=C(Nc1ccn[nH]1)[C@@]12CCOCC[C@H]1CCCN2,2.0

**C10H15N9O2 (±0.9 kcal/mol)**

isomer,ΔH relative to the lowest isomer listed (kcal/mol)
CN(C)[C@@H](Oc1cnnc(N)n1)N(C=O)Cc1nnc[nH]1,0.0
NN[C@@H](N[C@H]1C[C@@H](C(N)=O)c2nn[nH]c2O1)n1ccnc1,8.3

**C5H9NO2 (±0.18 kcal/mol)**

isomer,ΔH relative to the lowest isomer listed (kcal/mol)
O/N=C/[C@@H]1CCOC1,0.0
O/N=C\[C@@H]1CCOC1,0.4

**C5H9NOS (±0.18 kcal/mol)**

isomer,ΔH relative to the lowest isomer listed (kcal/mol)
C=CC/C(=N\O)SC,0.0
C=CC/C(=N/O)SC,2.6

**C8H13N3O (±0.2 kcal/mol)**

isomer,ΔH relative to the lowest isomer listed (kcal/mol)
[N-]=[N+]=C[C@@H]1CCC[C@H](C(N)=O)C1,0.0
[N-]=[N+]=C[C@@H]1CCC[C@@H](C(N)=O)C1,0.2

**C7H14FNOS2 (±0.2 kcal/mol)**

isomer,ΔH relative to the lowest isomer listed (kcal/mol)
C[C@@]1(CS)N[C@H](C[C@@H](O)F)CS1,0.0
C[C@@]1(CS)N[C@@H](C[C@H](O)F)CS1,1.9
C[C@@]1(CS)N[C@H](C[C@H](O)F)CS1,3.0
C[C@@]1(CS)N[C@@H](C[C@@H](O)F)CS1,4.7

**C6H8N2O (±0.4 kcal/mol)**

isomer,ΔH relative to the lowest isomer listed (kcal/mol)
C=CCNC(=O)CC#N,0.0
C=CCC(=O)NCC#N,2.5
CCC(=O)/N=C/CC#N,3.3
CC(=O)C/N=C/CC#N,10.8
CC(=O)C/C=N/CC#N,11.4
C#CC/C=N/CC(N)=O,28.8
C#CC/N=C/CC(N)=O,30.7
C/N=C(\C#N)C[C@@H]1CO1,38.6

**C5H5NO (±0.3 kcal/mol)**

isomer,ΔH relative to the lowest isomer listed (kcal/mol)
N#CCCC=C=O,0.0
C=C(O)/C=C/C#N,1.1
CC(=C=O)CC#N,1.5
N#CCC=C=CO,23.9
N#CC=C=CCO,24.6
C#CC[C@@H](O)C#N,25.7
C#C[C@@](C)(O)C#N,27.9
N#CCC#CCO,28.1